Bond strengths (computed, gas phase, 298.15 K, some bonds left out, ±0.5 kcal/mol)

CC(=O)NC(C)(O)O:

bond: radicals formed; bond dissociation enthalpy (kcal/mol)
C-C: CC(=O)N[C](O)O + [CH3]; 87.6
C-C: [CH3] + CC(O)(O)N[C]=O; 90.1
C-O: C[C](O)NC(C)=O + [OH]; 98.0
C-H: [CH2]C(=O)NC(C)(O)O + [H]; 98.5
C-N: C[C]=O + CC([NH])(O)O; 99.1
C-N: CC([NH])=O + C[C](O)O; 100.3
C-H: [CH2]C(O)(O)NC(C)=O + [H]; 104.5
O-H: CC(=O)NC(C)([O])O + [H]; 111.3

CC(=O)OC(C)(O)O:

C-C: CC(=O)O[C](O)O + [CH3]; 93.3
C-C: [CH3] + CC(O)(O)O[C]=O; 95.4
C-O: CC([O])=O + C[C](O)O; 96.7
C-H: [CH2]C(=O)OC(C)(O)O + [H]; 98.5
C-O: C[C](O)OC(C)=O + [OH]; 103.6
C-O: C[C]=O + CC([O])(O)O; 104.4
C-H: [CH2]C(O)(O)OC(C)=O + [H]; 105.4
O-H: CC(=O)OC(C)([O])O + [H]; 111.4

CC(C)(C)C(C)(O)O:

C-C: C[C](C)C + C[C](O)O; 83.9
C-C: [CH3] + C[C](C)C(C)(O)O; 86.5
C-C: CC(C)(C)[C](O)O + [CH3]; 87.5
C-O: C[C](O)C(C)(C)C + [OH]; 99.8
C-H: [CH2]C(C)(C)C(C)(O)O + [H]; 101.1
C-H: [CH2]C(O)(O)C(C)(C)C + [H]; 102.5
O-H: CC(C)(C)C(C)([O])O + [H]; 105.8